Computed proton affinities (isolated molecules, 298.15 K, ±0.5 kcal/mol):

C1COCCOC1:

ion formed	atom	proton affinity (kcal/mol)
C1COCC[OH+]C1	O	197.0

C1COc2onnc2C1:

ion formed	atom	proton affinity (kcal/mol)
C1COc2on[nH+]c2C1	N	201.3
C1COc2o[nH+]nc2C1	N	199.3